## Reaction enthalpies from bond strengths, calculated (isolated molecules, 298.15 K, bond dissociation enthalpies in kJ/mol, machine-learned potential, ±2 kJ/mol)

OCc1nc(O)c[nH]1 + chlorine, ClCl → OCCl + Oc1c[nH]c(Cl)n1; broken C-C in OCc1nc(O)c[nH]1 447, Cl-Cl in chlorine, ClCl 242; formed C-Cl in OCCl 348, C-Cl in Oc1c[nH]c(Cl)n1 416; ΔH 689 - 764 = -75 kJ/mol

C=CC(=C)CCl + hydrogen chloride, Cl → dichloromethane, ClCCl + 1,3-butadiene, C=CC=C; broken C-C in C=CC(=C)CCl 373, Cl-H in hydrogen chloride, Cl 431; formed C-Cl in dichloromethane, ClCCl 330, C-H in 1,3-butadiene, C=CC=C 424; ΔH 804 - 754 = 50 kJ/mol